# Conformers (computed, gas phase, atoms numbered as in the SMILES, hydrogens last, ±0.1 kcal/mol)

## C#CC[C@@H](O)/C=C/C(=O)c1ccc(OC)cc1

| conformer | shape | ΔE (kcal/mol) |
| --- | --- | --- |
| 1 | C2-C3-C4-O5 58°; C3-C4-O5-H22 -54°; C3-C4-C6-C7 -120°; C6-C7-C8-O9 9°; C7-C8-C10-C11 11° | 0.00 |
| 2 | C2-C3-C4-O5 58°; C3-C4-O5-H22 -53°; C3-C4-C6-C7 -120°; C6-C7-C8-O9 -9°; C7-C8-C10-C11 -15° | 0.05 |
| 3 | C2-C3-C4-O5 -58°; C3-C4-O5-H22 52°; C3-C4-C6-C7 -129°; C6-C7-C8-O9 -11°; C7-C8-C10-C11 169° | 0.67 |
| 4 | C2-C3-C4-O5 -60°; C3-C4-O5-H22 62°; C3-C4-C6-C7 4°; C6-C7-C8-O9 -18°; C7-C8-C10-C11 166° | 1.60 |
| 5 | C2-C3-C4-O5 59°; C3-C4-O5-H22 -55°; C3-C4-C6-C7 -123°; C6-C7-C8-O9 148°; C7-C8-C10-C11 -32° | 1.82 |

## C#CC[C@@H](O)/C=C\C(=O)c1ccc(OC)cc1

| conformer | shape | ΔE (kcal/mol) |
| --- | --- | --- |
| 1 | C2-C3-C4-O5 -180°; C3-C4-O5-H22 -171°; C3-C4-C6-C7 166°; C6-C7-C8-O9 27°; C7-C8-C10-C11 15°; hydrogen bond O5-H···O9 1.95 Å | 0.00 |
| 2 | C2-C3-C4-O5 179°; C3-C4-O5-H22 -171°; C3-C4-C6-C7 167°; C6-C7-C8-O9 27°; C7-C8-C10-C11 14°; hydrogen bond O5-H···O9 1.95 Å | 0.02 |
| 3 | C2-C3-C4-O5 -66°; C3-C4-O5-H22 -170°; C3-C4-C6-C7 163°; C6-C7-C8-O9 26°; C7-C8-C10-C11 -168°; hydrogen bond O5-H···O9 1.99 Å | 1.35 |